**Bond dissociation enthalpies, calculated (gas phase, 298.15 K, some bonds left out, machine-learned potential, ±0.5 kcal/mol)**

CC(=O)NCC(C)Cl

bond  radicals formed                          bond dissociation enthalpy (kcal/mol)
C-C   [CH2]NC(C)=O + C[CH]Cl                   83.3
C-Cl  C[CH]CNC(C)=O + chlorine atom, [Cl]      87.0
C-C   methyl radical, [CH3] + CC(Cl)CN[C]=O    89.1
C-C   CC(=O)NC[CH]Cl + methyl radical, [CH3]   90.9
C-H   CC(=O)N[CH]C(C)Cl + hydrogen atom, [H]   93.2
C-N   CC([NH])=O + [CH2]C(C)Cl                 96.9
C-N   acetyl radical, C[C]=O + CC(Cl)C[NH]     97.3
C-H   C[C](Cl)CNC(C)=O + hydrogen atom, [H]    97.5
C-H   [CH2]C(=O)NCC(C)Cl + hydrogen atom, [H]  98.5
C-H   [CH2]C(Cl)CNC(C)=O + hydrogen atom, [H]  101.9
N-H   CC(=O)[N]CC(C)Cl + hydrogen atom, [H]    108.8

CC(=O)NCC(C)O

bond  radicals formed                         bond dissociation enthalpy (kcal/mol)
C-C   [CH2]NC(C)=O + C[CH]O                   82.5
C-C   CC(=O)NC[CH]O + methyl radical, [CH3]   84.7
C-C   methyl radical, [CH3] + CC(O)CN[C]=O    89.2
C-H   C[C](O)CNC(C)=O + hydrogen atom, [H]    92.3
C-H   CC(=O)N[CH]C(C)O + hydrogen atom, [H]   93.9
C-N   acetyl radical, C[C]=O + CC(O)C[NH]     96.3
C-O   C[CH]CNC(C)=O + hydroxyl radical, [OH]  98.1
C-N   CC([NH])=O + [CH2]C(C)O                 98.5
C-H   [CH2]C(=O)NCC(C)O + hydrogen atom, [H]  99.5
C-H   [CH2]C(O)CNC(C)=O + hydrogen atom, [H]  102.6
O-H   CC(=O)NCC(C)[O] + hydrogen atom, [H]    106.5
N-H   CC(=O)[N]CC(C)O + hydrogen atom, [H]    107.2

CC(=O)NCC(C)OO

bond  radicals formed                           bond dissociation enthalpy (kcal/mol)
O-O   CC(=O)NCC(C)[O] + hydroxyl radical, [OH]  48.8
C-O   C[CH]CNC(C)=O + [O]O                      77.2
O-H   CC(=O)NCC(C)O[O] + hydrogen atom, [H]     89.5
C-C   methyl radical, [CH3] + CC(CN[C]=O)OO     90.8
C-H   CC(=O)N[CH]C(C)OO + hydrogen atom, [H]    97.7
C-H   [CH2]C(=O)NCC(C)OO + hydrogen atom, [H]   98.7
C-N   CC([NH])=O + [CH2]C(C)OO                  102.1
C-N   acetyl radical, C[C]=O + CC(C[NH])OO      102.2
C-H   [CH2]C(CNC(C)=O)OO + hydrogen atom, [H]   102.6
N-H   CC(=O)[N]CC(C)OO + hydrogen atom, [H]     109.3